Tautomers (calculated, isolated molecules, 298.15 K, ±0.016 eV):

tautomer A: tautomer B, ΔH (A to B) (eV), ΔG (A to B) (eV)
O=NC=C1N=CON1: ON=Cc1ncon1, -1.452, -1.459
ON=C=C1N=CON1: ON=Cc1ncon1, -2.150, -2.102
O=NCc1ncon1: ON=Cc1ncon1, -0.651, -0.634